A relaxed molecule: calculated positions (Å); atoms in the order of the SMILES, hydrogens last

CP(C)(=O)c1cccc(C(N)=O)c1

Angles: C1–P2–C3 105°, C1–P2–O4 114°, C1–P2–C5 105°, C3–P2–O4 114°, C3–P2–C5 105°, O4–P2–C5 112°, P2–C5–C6 124°, P2–C5–C13 117°, C6–C5–C13 120°, C5–C6–C7 120°, C6–C7–C8 120°, C7–C8–C9 120°, C8–C9–C10 117°, C8–C9–C13 119°, C10–C9–C13 123°, C9–C10–N11 116°, C9–C10–O12 121°, N11–C10–O12 122°, C5–C13–C9 120°

atom x y z
C1 0.171 -2.767 1.479
P2 -0.981 -1.512 0.900
C3 -1.826 -0.934 2.380
O4 -1.886 -1.971 -0.173
C5 0.048 -0.130 0.365
C6 0.960 0.526 1.193
C7 1.719 1.580 0.698
C8 1.569 1.984 -0.623
C9 0.656 1.341 -1.457
C10 0.554 1.836 -2.870
N11 -0.468 1.339 -3.613
O12 1.356 2.632 -3.322
C13 -0.098 0.281 -0.959
H14 -0.395 -3.607 1.881
H15 0.761 -3.112 0.632
H16 0.837 -2.378 2.247
H17 -1.124 -0.574 3.130
H18 -2.409 -1.757 2.793
H19 -2.501 -0.127 2.100
H20 1.083 0.219 2.224
H21 2.425 2.086 1.340
H22 2.152 2.795 -1.033
H23 -0.585 1.713 -4.537
H24 -1.213 0.808 -3.209
H25 -0.801 -0.271 -1.570